# Conformers of Cc1nc(C(N)=O)n(CN)c1C[C@@H]1CC[C@H](S)C1, computed (gas phase, atoms numbered as in the SMILES, hydrogens last, ±0.4 kJ/mol)

{"conformer": "1", "shape": "N3-C4-C5-N6 -6°; C4-C5-N6-H22 177°; C4-N8-C9-N10 72°; N8-C9-N10-H26 -68°; N8-C11-C12-C13 75°; hydrogen bond N10-H···O7 2.21 Å", "energy_above_the_lowest_kj_per_mol": 0.00}
{"conformer": "2", "shape": "N3-C4-C5-N6 8°; C4-C5-N6-H22 -6°; C4-N8-C9-N10 -70°; N8-C9-N10-H26 67°; N8-C11-C12-C13 88°; hydrogen bond N10-H···O7 2.23 Å", "energy_above_the_lowest_kj_per_mol": 2.13}
{"conformer": "3", "shape": "N3-C4-C5-N6 -1°; C4-C5-N6-H22 0°; C4-N8-C9-N10 68°; N8-C9-N10-H26 -67°; N8-C11-C12-C13 90°; hydrogen bond N10-H···O7 2.13 Å", "energy_above_the_lowest_kj_per_mol": 2.20}
{"conformer": "4", "shape": "N3-C4-C5-N6 -5°; C4-C5-N6-H22 177°; C4-N8-C9-N10 71°; N8-C9-N10-H26 54°; N8-C11-C12-C13 99°; hydrogen bond N10-H···O7 2.18 Å", "energy_above_the_lowest_kj_per_mol": 3.59}
{"conformer": "5", "shape": "N3-C4-C5-N6 -9°; C4-C5-N6-H22 6°; C4-N8-C9-N10 80°; N8-C9-N10-H26 164°; N8-C11-C12-C13 73°; hydrogen bond N10-H···O7 2.27 Å", "energy_above_the_lowest_kj_per_mol": 4.21}